## Bond dissociation enthalpies (calculated, isolated molecules, 298.15 K, some bonds left out, machine-learned potential, ±0.02 eV)

### O=CCN=CCc1ccccc1

bond: radicals formed; bond dissociation enthalpy (eV)
C-N: [CH2]C=O + [N]=CCc1ccccc1; 2.912
C-C: [CH]=O + [CH2]N=CCc1ccccc1; 3.074
C-C: [CH]=NCC=O + [CH2]c1ccccc1; 3.427
C-H: O=C[CH]N=CCc1ccccc1 + [H]; 3.491
C-H: O=CCN=C[CH]c1ccccc1 + [H]; 3.532
C-H: O=[C]CN=CCc1ccccc1 + [H]; 3.875
C-C: [CH2]C=NCC=O + [c]1ccccc1; 3.972
C-H: O=CCN=[C]Cc1ccccc1 + [H]; 4.248
C-H: O=CCN=CCc1[c]cccc1 + [H]; 4.885
C-H: O=CCN=CCc1c[c]ccc1 + [H]; 4.885
C-H: O=CCN=CCc1cc[c]cc1 + [H]; 4.899

### CN(C)C1COC(O)C1

C-N: C[N]C + OC1C[CH]CO1; 3.377
C-N: [CH3] + C[N]C1COC(O)C1; 3.397
C-H: CN(C)[C]1COC(O)C1 + [H]; 3.991
C-H: [CH2]N(C)C1COC(O)C1 + [H]; 4.062
C-H: CN(C)C1[CH]OC(O)C1 + [H]; 4.153
C-H: CN(C)C1CO[C](O)C1 + [H]; 4.159
C-O: CN(C)C1C[CH]OC1 + [OH]; 4.277
C-H: CN(C)C1[CH]C(O)OC1 + [H]; 4.370
O-H: CN(C)C1COC([O])C1 + [H]; 4.604

### OB(O)n1cccn1

C-H: OB(O)n1cc[c]n1 + [H]; 5.076
C-H: OB(O)n1[c]ccn1 + [H]; 5.214
C-H: OB(O)n1c[c]cn1 + [H]; 5.232
O-H: [O]B(O)n1cccn1 + [H]; 5.263
B-N: O[B]O + C1=C[N]N=C1; 5.805
B-O: [OH] + O[B]n1cccn1; 6.581

### COc1cc2ccccc2o1

C-O: [CH3] + [O]c1cc2ccccc2o1; 2.016
C-H: [CH2]Oc1cc2ccccc2o1 + [H]; 4.313
C-O: C[O] + [c]1cc2ccccc2o1; 4.794
C-H: COc1cc2c[c]ccc2o1 + [H]; 4.901
C-H: COc1cc2cc[c]cc2o1 + [H]; 4.910
C-H: COc1cc2[c]cccc2o1 + [H]; 4.916
C-H: COc1cc2ccc[c]c2o1 + [H]; 4.987
C-H: COc1[c]c2ccccc2o1 + [H]; 5.245

### Nc1ccccc1[N+](=O)[O-]

C-N: Nc1[c]cccc1 + O=[N+][O-]; 3.295
N-H: [NH]c1ccccc1[N+](=O)[O-] + [H]; 4.187
C-N: [NH2] + O=[N+]([O-])c1[c]cccc1; 4.717
C-H: Nc1c[c]ccc1[N+](=O)[O-] + [H]; 4.895
C-H: Nc1[c]cccc1[N+](=O)[O-] + [H]; 4.932
C-H: Nc1cc[c]cc1[N+](=O)[O-] + [H]; 4.971
C-H: Nc1ccc[c]c1[N+](=O)[O-] + [H]; 4.971

### CC(=O)C=C(O)C(C)C

C-C: C[CH]C(O)=CC(C)=O + [CH3]; 3.304
C-H: C[C](C)C(O)=CC(C)=O + [H]; 3.720
C-C: [CH3] + CC(C)C(O)=C[C]=O; 3.849
O-H: CC(=O)C=C([O])C(C)C + [H]; 4.155
C-H: [CH2]C(=O)C=C(O)C(C)C + [H]; 4.162
C-H: [CH2]C(C)C(O)=CC(C)=O + [H]; 4.439
C-C: C[C]=O + [CH]=C(O)C(C)C; 4.739
C-H: CC(=O)[C]=C(O)C(C)C + [H]; 5.030
C-O: CC(=O)C=[C]C(C)C + [OH]; 5.184